## Effects of one substituent (computed, isolated molecules, 298.15 K, ±0.5 kcal/mol)

### Bond dissociation enthalpy

substituent	molecule	product	bond dissociation enthalpy (kcal/mol)
fluoro	CC(F)CC[N+](=O)[O-]	C[CH]F + [CH2]C[N+](=O)[O-]	92.7
cyano	CC(C#N)CC[N+](=O)[O-]	C[CH]C#N + [CH2]C[N+](=O)[O-]	81.7
aminomethyl	CC(CN)CC[N+](=O)[O-]	C[CH]CN + [CH2]C[N+](=O)[O-]	90.8
sulfooxy	CC(CC[N+](=O)[O-])OS(=O)(=O)O	C[CH]OS(=O)(=O)O + [CH2]C[N+](=O)[O-]	94.8
H	CCCC[N+](=O)[O-]	[CH2]C + [CH2]C[N+](=O)[O-]	90.5
hydroxy	CC(O)CC[N+](=O)[O-]	C[CH]O + [CH2]C[N+](=O)[O-]	88.7
ethyl	CCC(C)CC[N+](=O)[O-]	C[CH]CC + [CH2]C[N+](=O)[O-]	89.1
carboxy	CC(CC[N+](=O)[O-])C(=O)O	C[CH]C(=O)O + [CH2]C[N+](=O)[O-]	83.9
tert-butyl	CC(CC[N+](=O)[O-])C(C)(C)C	C[CH]C(C)(C)C + [CH2]C[N+](=O)[O-]	87.6
trifluoromethyl	CC(CC[N+](=O)[O-])C(F)(F)F	C[CH]C(F)(F)F + [CH2]C[N+](=O)[O-]	90.5
methyl	CC(C)CC[N+](=O)[O-]	C[CH]C + [CH2]C[N+](=O)[O-]	89.5
vinyl	C=CC(C)CC[N+](=O)[O-]	C=C[CH]C + [CH2]C[N+](=O)[O-]	76.0
acetamido	CC(=O)NC(C)CC[N+](=O)[O-]	C[CH]NC(C)=O + [CH2]C[N+](=O)[O-]	85.7
formyl	CC(C=O)CC[N+](=O)[O-]	C[CH]C=O + [CH2]C[N+](=O)[O-]	80.6
diazomethyl	CC(C=[N+]=[N-])CC[N+](=O)[O-]	C[CH]C=[N+]=[N-] + [CH2]C[N+](=O)[O-]	64.1
methylthio	CSC(C)CC[N+](=O)[O-]	C[CH]SC + [CH2]C[N+](=O)[O-]	83.8
cyclopropyl	CC(CC[N+](=O)[O-])C1CC1	C[CH]C1CC1 + [CH2]C[N+](=O)[O-]	88.9
mercapto	CC(S)CC[N+](=O)[O-]	C[CH]S + [CH2]C[N+](=O)[O-]	85.4
bromo	CC(Br)CC[N+](=O)[O-]	C[CH]Br + [CH2]C[N+](=O)[O-]	90.5
acetoxy	CC(=O)OC(C)CC[N+](=O)[O-]	C[CH]OC(C)=O + [CH2]C[N+](=O)[O-]	90.9

substituent	molecule	product	bond dissociation enthalpy (kcal/mol)
fluoro	CCCN(C)C(=O)CF	CCC[N]C + O=[C]CF	90.9
methyl	CCCN(C)C(=O)CC	CCC[N]C + CC[C]=O	89.9
mercapto	CCCN(C)C(=O)CS	CCC[N]C + O=[C]CS	90.6
amino	CCCN(C)C(=O)CN	CCC[N]C + NC[C]=O	89.9
benzyl	CCCN(C)C(=O)CCc1ccccc1	CCC[N]C + O=[C]CCc1ccccc1	91.3
ethyl	CCCC(=O)N(C)CCC	CCC[C]=O + CCC[N]C	90.1
methylsulfonyl	CCCN(C)C(=O)CS(C)(=O)=O	CCC[N]C + CS(=O)(=O)C[C]=O	96.0
carboxy	CCCN(C)C(=O)CC(=O)O	CCC[N]C + O=[C]CC(=O)O	94.6
tert-butyl	CCCN(C)C(=O)CC(C)(C)C	CCC[N]C + CC(C)(C)C[C]=O	89.0
hydroxymethyl	CCCN(C)C(=O)CCO	CCC[N]C + O=[C]CCO	92.5
chloro	CCCN(C)C(=O)CCl	CCC[N]C + O=[C]CCl	90.7
nitro	CCCN(C)C(=O)C[N+](=O)[O-]	CCC[N]C + O=[C]C[N+](=O)[O-]	93.3
cyano	CCCN(C)C(=O)CC#N	CCC[N]C + N#CC[C]=O	93.7
isopropyl	CCCN(C)C(=O)CC(C)C	CCC[N]C + CC(C)C[C]=O	90.2
phenyl	CCCN(C)C(=O)Cc1ccccc1	CCC[N]C + O=[C]Cc1ccccc1	92.1
acetamido	CCCN(C)C(=O)CNC(C)=O	CCC[N]C + CC(=O)NC[C]=O	94.3
cyclopropyl	CCCN(C)C(=O)CC1CC1	CCC[N]C + O=[C]CC1CC1	89.9
formyl	CCCN(C)C(=O)CC=O	CCC[N]C + O=[C]CC=O	92.0
methoxy	CCCN(C)C(=O)COC	CCC[N]C + COC[C]=O	90.3
ethynyl	C#CCC(=O)N(C)CCC	C#CC[C]=O + CCC[N]C	91.9

### Hydrolysis of the C(=O)-O bond with O

substituent	molecule	product	reaction enthalpy (kcal/mol)
nitro	O=C(OC[N+](=O)[O-])c1cccc(Cl)c1	O=C(O)c1cccc(Cl)c1 + O=[N+]([O-])CO	-0.3
methyl	CCOC(=O)c1cccc(Cl)c1	CCO + O=C(O)c1cccc(Cl)c1	5.1
methylthio	CSCOC(=O)c1cccc(Cl)c1	CSCO + O=C(O)c1cccc(Cl)c1	2.1
methylsulfonyl	CS(=O)(=O)COC(=O)c1cccc(Cl)c1	CS(=O)(=O)CO + O=C(O)c1cccc(Cl)c1	-0.4
chloro	O=C(OCCl)c1cccc(Cl)c1	O=C(O)c1cccc(Cl)c1 + OCCl	-0.8
mercapto	O=C(OCS)c1cccc(Cl)c1	O=C(O)c1cccc(Cl)c1 + OCS	3.3
formyl	O=CCOC(=O)c1cccc(Cl)c1	O=C(O)c1cccc(Cl)c1 + O=CCO	0.7
H	COC(=O)c1cccc(Cl)c1	CO + O=C(O)c1cccc(Cl)c1	5.1
trifluoromethyl	O=C(OCC(F)(F)F)c1cccc(Cl)c1	O=C(O)c1cccc(Cl)c1 + OCC(F)(F)F	1.8
carbamoyl	NC(=O)COC(=O)c1cccc(Cl)c1	NC(=O)CO + O=C(O)c1cccc(Cl)c1	1.3
hydroxymethyl	O=C(OCCO)c1cccc(Cl)c1	O=C(O)c1cccc(Cl)c1 + OCCO	3.9
aminomethyl	NCCOC(=O)c1cccc(Cl)c1	NCCO + O=C(O)c1cccc(Cl)c1	3.0
ethynyl	C#CCOC(=O)c1cccc(Cl)c1	C#CCO + O=C(O)c1cccc(Cl)c1	3.3
cyano	N#CCOC(=O)c1cccc(Cl)c1	N#CCO + O=C(O)c1cccc(Cl)c1	2.2
acetyl	CC(=O)COC(=O)c1cccc(Cl)c1	CC(=O)CO + O=C(O)c1cccc(Cl)c1	0.8
carboxy	O=C(O)COC(=O)c1cccc(Cl)c1	O=C(O)CO + O=C(O)c1cccc(Cl)c1	1.2
dimethylamino	CN(C)COC(=O)c1cccc(Cl)c1	CN(C)CO + O=C(O)c1cccc(Cl)c1	5.0
methoxy	COCOC(=O)c1cccc(Cl)c1	COCO + O=C(O)c1cccc(Cl)c1	1.2
vinyl	C=CCOC(=O)c1cccc(Cl)c1	C=CCO + O=C(O)c1cccc(Cl)c1	4.1
fluoro	O=C(OCF)c1cccc(Cl)c1	O=C(O)c1cccc(Cl)c1 + OCF	-0.3